Calculated reaction enthalpies from bond strengths (isolated molecules, 298.15 K, bond dissociation enthalpies in kJ/mol, ±2 kJ/mol):

CS(=O)(=O)c1nc(C(=O)O)cs1 + C (methane) -> CC(=O)O (acetic acid) + CS(=O)(=O)c1nccs1; broken C-C in CS(=O)(=O)c1nc(C(=O)O)cs1 446, C-H in C (methane) 438; formed C-C in CC(=O)O (acetic acid) 392, C-H in CS(=O)(=O)c1nccs1 478; ΔH 884 - 870 = 14 kJ/mol